Calculated positions (Å), relaxed molecules. Atoms in no particular order

atom x y z
O1 -1.561 -2.421 1.130
C2 -1.053 -0.264 -0.088
H3 1.848 2.693 1.530
H4 -0.206 2.366 0.101
H5 -1.704 0.377 0.496
B6 -1.204 -1.824 -0.034
C7 0.620 1.668 0.014
C8 1.811 1.862 0.837
O9 1.811 2.221 -0.546
H10 1.092 -0.346 -0.649
O11 -0.787 0.250 -1.424
O12 -0.951 -2.556 -1.149
H13 -0.779 -1.970 -1.893
C14 0.252 0.314 -0.458
H15 -1.613 -3.375 1.049
H16 2.427 1.006 1.085

Bonds of each atom but hydrogen, with their lengths:
O1: B6 1.356, H15 0.959
C2: H5 1.084, B6 1.568, O11 1.456, C14 1.474
B6: O1 1.356, C2 1.568, O12 1.358
C7: H4 1.085, C8 1.461, O9 1.428, C14 1.480
C8: H3 1.083, C7 1.461, O9 1.429, H16 1.083
O9: C7 1.428, C8 1.429
O11: C2 1.456, C14 1.420
O12: B6 1.358, H13 0.963
C14: C2 1.474, C7 1.480, H10 1.085, O11 1.420

SMILES: OB(O)[C@@H]1O[C@H]1[C@H]1CO1

Atoms in the order of the SMILES: O12, B6, O1, C2, O11, C14, C7, C8, O9

atom x y z
H1 -3.242 0.010 -1.370
O2 1.662 0.192 0.462
O3 -0.135 -0.717 -0.689
C4 1.588 -2.111 0.115
H5 0.365 1.181 1.748
H6 -1.812 0.711 -2.163
C7 0.511 2.256 -0.098
H8 1.944 1.919 1.439
C9 -1.398 -0.350 -0.383
H10 2.211 -2.070 -0.769
H11 1.124 2.502 -0.954
C12 0.792 -0.887 0.404
H13 -1.421 2.531 0.789
F14 -1.237 3.526 -0.962
H15 -2.100 -1.021 -2.280
C16 1.536 -3.191 0.887
H17 2.117 -4.073 0.661
C18 -0.721 2.731 -0.010
O19 -1.802 -0.184 0.739
C20 -2.202 -0.155 -1.631
C21 1.105 1.403 0.976
H22 0.910 -3.219 1.769
H23 0.209 -0.980 1.321

Bonds of each atom but hydrogen, with their lengths:
O2: C12 1.387, C21 1.429
O3: C9 1.350, C12 1.443
C4: H10 1.082, C12 1.488, C16 1.329
C7: H11 1.081, C18 1.323, C21 1.495
C9: O3 1.350, O19 1.204, C20 1.497
C12: O2 1.387, O3 1.443, C4 1.488, H23 1.091
F14: C18 1.343
C16: C4 1.329, H17 1.080, H22 1.082
C18: C7 1.323, H13 1.081, F14 1.343
O19: C9 1.204
C20: H1 1.085, H6 1.089, C9 1.497, H15 1.087
C21: O2 1.429, H5 1.092, C7 1.495, H8 1.088

Double bonds: C4=C16, C7=C18, C9=O19

SMILES: C=C[C@@H](OC/C=C/F)OC(C)=O

Atoms in the order of the SMILES: C16, C4, C12, O2, C21, C7, C18, F14, O3, C9, C20, O19

atom x y z
C1 0.119 1.290 -0.012
O2 2.132 0.034 0.493
H3 -0.753 -0.044 -3.661
C4 0.752 0.748 -2.313
C5 -1.897 -1.426 2.452
H6 1.161 1.622 2.296
H7 0.930 -0.501 -4.017
N8 -0.186 0.831 -1.348
H9 0.794 2.145 -0.083
H10 0.374 1.131 -4.358
H11 1.269 0.100 2.823
H12 -2.971 -1.294 2.529
H13 -0.810 1.610 0.450
O14 -2.182 -0.611 0.237
C15 0.785 0.237 0.878
O16 1.927 1.041 -2.104
N17 0.710 0.715 2.243
H18 0.200 -1.520 -0.198
C19 0.279 0.296 -3.667
H20 -1.384 -0.815 3.195
H21 0.563 -1.788 1.510
H22 2.263 0.393 -0.400
C23 -1.417 -1.021 1.091
C24 0.066 -1.120 0.806
H25 -1.630 -2.467 2.640
H26 -1.092 0.412 -1.483

Bonds of each atom but hydrogen, with their lengths:
C1: N8 1.445, H9 1.092, H13 1.086, C15 1.531
O2: C15 1.416, H22 0.971
C4: N8 1.348, O16 1.229, C19 1.504
C5: H12 1.085, H20 1.090, C23 1.499, H25 1.091
N8: C1 1.445, C4 1.348, H26 1.007
O14: C23 1.218
C15: C1 1.531, O2 1.416, N17 1.448, C24 1.537
O16: C4 1.229
N17: H6 1.014, H11 1.013, C15 1.448
C19: H3 1.087, C4 1.504, H7 1.087, H10 1.088
C23: C5 1.499, O14 1.218, C24 1.513
C24: C15 1.537, H18 1.089, H21 1.090, C23 1.513

Double bonds: C4=O16, O14=C23

SMILES: CC(=O)C[C@@](N)(O)CNC(C)=O

Atoms in the order of the SMILES: C5, C23, O14, C24, C15, N17, O2, C1, N8, C4, C19, O16